Enthalpies of isomers, computed (isolated molecules, 298.15 K, ±0.012 eV):

**C8H13NOS**

isomer: relative enthalpy (eV)
C=C[C@@H](NC(C)=O)S/C=C/C: 0.001
C=C[C@@H](NC(C)=O)S/C=C\C: 0.000

**C13H13ClO2**

C=CC[C@@H]1C(=O)OC[C@H]1c1ccc(Cl)cc1: 0.000
C=CC[C@@H]1C(=O)OC[C@@H]1c1ccc(Cl)cc1: 0.038

**C9H16**

C=CC1CCCCCC1: 0.920
C1CC[C@@H]2CC[C@@H]2CC1: 0.930
C[C@]12CCC[C@H]1CCC2: 0.000
C[C@@H]1CCC[C@@H]2C[C@@H]2C1: 0.954

**C13H18ClFN2O**

Fc1cccc(CN[C@@H]2CCOCN[C@@H](Cl)C2)c1: 0.000
Fc1cccc(CN[C@@H]2CCOCN[C@H](Cl)C2)c1: 0.209

**C12H15Cl**

CC(C)(C)/C=C\c1ccc(Cl)cc1: 0.248
CC(C)(C)/C=C/c1ccc(Cl)cc1: 0.000

**C5H7BrO3**

O=C[C@@H](O)CC(=O)CBr: 0.705
CO[C@@H](O)/C=C/C(=O)Br: 1.097
COC(=O)/C=C(\O)CBr: 0.132
O=C(O)C/C=C(\O)CBr: 0.000
O=CCC(=O)C[C@@H](O)Br: 0.552
CO/C=C/C(=O)OCBr: 0.997